Computed enthalpies of isomers (gas phase, 298.15 K):

**C9H16O3 (±0.2 kcal/mol)**

| isomer | relative enthalpy (kcal/mol) |
| --- | --- |
| CC[C@@]1(C)OCC[C@@H]1C(=O)OC | 0.0 |
| CC[C@@]1(C)OCC[C@H]1C(=O)OC | 0.5 |

**C15H28N4O2 (±0.3 kcal/mol)**

| isomer | relative enthalpy (kcal/mol) |
| --- | --- |
| CCc1c(O[C@@H](C)CN[C@H]2CCCCCN2)noc1NC | 0.0 |
| CCc1c(O[C@@H](C)CN[C@@H]2CCCCCN2)noc1NC | 0.3 |

**C10H12ClNO4 (±0.7 kcal/mol)**

| isomer | relative enthalpy (kcal/mol) |
| --- | --- |
| COC(Cl)(Cc1ccc([N+](=O)[O-])cc1)OC | 0.0 |
| COC(C[N+](=O)[O-])(OC)c1ccc(Cl)cc1 | 5.3 |

**C12H13ClF3N5O3 (±0.3 kcal/mol)**

| isomer | relative enthalpy (kcal/mol) |
| --- | --- |
| N#Cc1cn[nH]c1NC(=O)[C@@]1(CCO)C[C@@H](OC(F)(F)F)[C@H](Cl)N1 | 0.0 |
| N#Cc1cn[nH]c1NC(=O)[C@@]1(CCO)C[C@H](OC(F)(F)F)[C@H](Cl)N1 | 2.7 |
| N#Cc1cn[nH]c1NC(=O)[C@@]1(CCO)C[C@H](OC(F)(F)F)[C@@H](Cl)N1 | 2.7 |
| N#Cc1cn[nH]c1NC(=O)[C@@]1(CCO)C[C@@H](OC(F)(F)F)[C@@H](Cl)N1 | 3.1 |

**C4H2N2O3S (±0.5 kcal/mol)**

| isomer | relative enthalpy (kcal/mol) |
| --- | --- |
| O=Cc1nc([N+](=O)[O-])cs1 | 0.0 |
| O=Cc1csc([N+](=O)[O-])n1 | 2.5 |

**C8H12O2S (±0.5 kcal/mol)**

| isomer | relative enthalpy (kcal/mol) |
| --- | --- |
| OCCc1ccc(CCO)s1 | 0.0 |
| COCc1ccc(CCO)s1 | 11.4 |
| CC(C)c1ccc([S@@](C)=O)o1 | 22.8 |
| COCc1ccc(COC)s1 | 23.2 |

**C3H4BrF3O2 (±0.4 kcal/mol)**

| isomer | relative enthalpy (kcal/mol) |
| --- | --- |
| O[C@@H](CBr)OC(F)(F)F | 0.0 |
| O[C@@H](Br)COC(F)(F)F | 4.8 |
| OC[C@@H](Br)OC(F)(F)F | 7.3 |
| FC(F)(F)OCOCBr | 11.7 |

**C5H8BrNO2 (±0.4 kcal/mol)**

| isomer | relative enthalpy (kcal/mol) |
| --- | --- |
| NC(=O)CC[C@@H](Br)C=O | 0.0 |
| O=C1C[C@@H](Br)CN1CO | 0.2 |
| CC(=O)NCC(=O)CBr | 1.3 |
| NC(=O)[C@@H]1C[C@H](Br)CO1 | 1.4 |
| NC[C@@H]1C[C@@H](Br)C(=O)O1 | 3.4 |
| NCCC(=O)C(=O)CBr | 20.3 |
| C=C[C@@H](N)C(=O)OCBr | 23.5 |
| CO/C(CBr)=N/CC=O | 32.6 |